# Electron affinities of radicals, calculated (gas phase, 298.15 K, ±2 kJ/mol)

radical	anion	electron affinity (kJ/mol)
C=C[CH]C(=O)NCP(C)C	C=C[CH-]C(=O)NCP(C)C	175
C=CCC(=O)[N]CP(C)C	C=CCC(=O)[N-]CP(C)C	273